Computed forces (±0.009 eV/Å), one bond to hydrogen stretched or pressed. Atoms in the order of the SMILES, hydrogens last

molecule,bond,relaxed length (Å),length (Å),"force on H, away from its neighbour (eV/Å)",energy above the relaxed shape (eV)
Sc1ccc(Br)cc1,C7–H12,1.08,1.40,-4.83,1.06